**Conformers of CC(C)(COC(F)(F)F)[C@@H]1CCO[C@@H]1/C=N/O, calculated (isolated molecules, atoms numbered as in the SMILES, hydrogens last, from a machine-learned potential, ±0.1 kcal/mol)**

{"conformer": "1", "shape": "C1-C2-C4-O5 -62°; C2-C4-O5-C6 180°; C4-O5-C6-F7 60°; C1-C2-C10-C11 -68°; O13-C14-C15-N16 126°", "delta_e_kcal_per_mol": 0.00}
{"conformer": "2", "shape": "C1-C2-C4-O5 64°; C2-C4-O5-C6 171°; C4-O5-C6-F7 58°; C1-C2-C10-C11 179°; O13-C14-C15-N16 124°", "delta_e_kcal_per_mol": 0.19}
{"conformer": "3", "shape": "C1-C2-C4-O5 64°; C2-C4-O5-C6 -175°; C4-O5-C6-F7 -178°; C1-C2-C10-C11 178°; O13-C14-C15-N16 124°", "delta_e_kcal_per_mol": 0.24}
{"conformer": "4", "shape": "C1-C2-C4-O5 58°; C2-C4-O5-C6 179°; C4-O5-C6-F7 180°; C1-C2-C10-C11 -68°; O13-C14-C15-N16 126°", "delta_e_kcal_per_mol": 0.70}
{"conformer": "5", "shape": "C1-C2-C4-O5 179°; C2-C4-O5-C6 -176°; C4-O5-C6-F7 61°; C1-C2-C10-C11 -179°; O13-C14-C15-N16 122°", "delta_e_kcal_per_mol": 1.01}